## Calculated isomers (isolated molecules, 298.15 K)

### C6H9FO3 (±0.009 eV)

isomer: relative enthalpy (eV)
O=C1OC[C@@H](CCO)[C@H]1F: 0.030
O=C1OC[C@@H](CCO)[C@@H]1F: 0.000

### C9H5ClO2 (±0.02 eV)

O=Cc1ccc2cc(Cl)oc2c1: 0.260
O=Cc1cc2ccc(Cl)cc2o1: 0.232
O=c1cc(Cl)oc2ccccc12: 0.000